**Bond lengths and angles of C[C@@H](CC#N)CC=O (calculated, gas phase, atoms numbered as in the SMILES, hydrogens last)**

bond: length (Å)
C1-C2: 1.522
C2-C3: 1.537
C3-C4: 1.464
C4#N5: 1.156
C2-C6: 1.522
C6-C7: 1.503
C7=O8: 1.208

angle: value (degrees)
C1-C2-C3: 111.0
C1-C2-C6: 110.6
C3-C2-C6: 111.5
C2-C3-C4: 111.6
C3-C4-N5: 177.2
C2-C6-C7: 114.9
C6-C7-O8: 124.4